## Bonds broken and formed, calculated (gas phase, 298.15 K, bond dissociation enthalpies in kcal/mol, ±0.6 kcal/mol)

c1cnc2c(c1)CCOCCC2 + ClCl -> Cl + ClC1COCCCc2ncccc21
Broken: H-C in c1cnc2c(c1)CCOCCC2 93.6, Cl-Cl in ClCl 57.8
Formed: H-Cl in Cl 103.0, C-Cl in ClC1COCCCc2ncccc21 76.7
ΔH = 151.4 - 179.7 = -28.3 kcal/mol